Calculated enthalpies of isomers (gas phase, 298.15 K):

**C8H9NO2S (±0.02 eV)**

isomer	relative enthalpy (eV)
O=N[C@@H](C[C@@H]1CO1)c1cccs1	4.102
CSCC(=O)/N=C/c1ccco1	1.470
C=Cc1ccc(S(C)(=O)=O)cn1	1.348
CSc1ccncc1OC(C)=O	0.411
COC(=O)c1cccc(SC)n1	0.293
CSc1ncccc1OC(C)=O	0.255
NC(=O)[C@@H](C=O)Cc1cccs1	0.229
CC(=O)Nc1ccc(C(C)=O)s1	0.000

**C12H16OSi (±0.01 eV)**

isomer	relative enthalpy (eV)
[SiH3][C@@H]1CCC=C[C@H]1Oc1ccccc1	0.018
[SiH3][C@@H]1CCC=C[C@@H]1Oc1ccccc1	0.000

**C17H28N3O3P (±0.015 eV)**

isomer	relative enthalpy (eV)
CP(C)c1cccc(CN[C@@H]2CC[C@H]([N+](=O)[O-])C[C@]2(N)CCO)c1	0.184
CP(C)c1cccc(CN[C@@H]2CC[C@H]([N+](=O)[O-])C[C@@]2(N)CCO)c1	0.090
CP(C)c1cccc(CN[C@@H]2CC[C@@H]([N+](=O)[O-])C[C@@]2(N)CCO)c1	0.013
CP(C)c1cccc(CN[C@@H]2CC[C@@H]([N+](=O)[O-])C[C@]2(N)CCO)c1	0.000